## Conformers (computed, gas phase, atoms numbered as in the SMILES, hydrogens last, from a machine-learned potential, ±0.004 eV)

### C#C[C@H]1CC[C@@H](NC(C)=O)C1

conformer: shape, ΔE (eV)
1: C5-C6-N7-C8 -78°; C6-N7-C8-C9 179°, 0.000
2: C5-C6-N7-C8 -161°; C6-N7-C8-C9 -173°, 0.011
3: C5-C6-N7-C8 -167°; C6-N7-C8-C9 -170°, 0.053
4: C5-C6-N7-C8 -83°; C6-N7-C8-C9 175°, 0.059

### C=C/C=C(\CCl)C(=O)Br

1: C1-C2-C3-C4 179°; C3-C4-C5-Cl6 86°; C3-C4-C7-O8 -179°, 0.000
2: C1-C2-C3-C4 180°; C3-C4-C5-Cl6 85°; C3-C4-C7-O8 9°, 0.062
3: C1-C2-C3-C4 39°; C3-C4-C5-Cl6 -98°; C3-C4-C7-O8 -174°, 0.106
4: C1-C2-C3-C4 39°; C3-C4-C5-Cl6 -99°; C3-C4-C7-O8 7°, 0.164
5: C1-C2-C3-C4 51°; C3-C4-C5-Cl6 107°; C3-C4-C7-O8 169°, 0.195

### OOC/C=C/c1ccco1

1: H11-O1-O2-C3 -92°; O1-O2-C3-C4 71°; O2-C3-C4-C5 -116°; C4-C5-C6-C7 179°, 0.000
2: H11-O1-O2-C3 -85°; O1-O2-C3-C4 75°; O2-C3-C4-C5 18°; C4-C5-C6-C7 178°, 0.042
3: H11-O1-O2-C3 114°; O1-O2-C3-C4 -70°; O2-C3-C4-C5 -114°; C4-C5-C6-C7 178°, 0.046
4: H11-O1-O2-C3 118°; O1-O2-C3-C4 -177°; O2-C3-C4-C5 -117°; C4-C5-C6-C7 179°, 0.049
5: H11-O1-O2-C3 -117°; O1-O2-C3-C4 -177°; O2-C3-C4-C5 1°; C4-C5-C6-C7 180°, 0.064

### OOC/C=C\c1ccco1

1: H11-O1-O2-C3 -114°; O1-O2-C3-C4 -65°; O2-C3-C4-C5 180°; C4-C5-C6-C7 -179°, 0.000
2: H11-O1-O2-C3 -93°; O1-O2-C3-C4 71°; O2-C3-C4-C5 -109°; C4-C5-C6-C7 26°, 0.004
3: H11-O1-O2-C3 99°; O1-O2-C3-C4 -73°; O2-C3-C4-C5 135°; C4-C5-C6-C7 -174°, 0.010
4: H11-O1-O2-C3 114°; O1-O2-C3-C4 177°; O2-C3-C4-C5 174°; C4-C5-C6-C7 -178°, 0.017